## Enthalpies of isomers (calculated, isolated molecules, 298.15 K)

### C11H17ClN4O2 (±3 kJ/mol)

| isomer | ΔH relative to the lowest isomer listed (kJ/mol) |
| --- | --- |
| CC(C)(C)[C@H]1CNC[C@@H]1NC(=O)c1onnc1Cl | 57.0 |
| CO[C@@H]1C[C@](NC(=O)c2cnc(Cl)[nH]2)(N(C)C)C1 | 0.0 |

### C8H14FN5OS2 (±1.1 kJ/mol)

| isomer | ΔH relative to the lowest isomer listed (kJ/mol) |
| --- | --- |
| CN[C@H]1CCC[C@@](F)(S[C@H](O)c2nnsn2)N1 | 0.0 |
| CN[C@H]1CCC[C@](F)(S[C@H](O)c2nnsn2)N1 | 12.0 |
| CN[C@H]1CCC[C@](F)(S[C@@H](O)c2nnsn2)N1 | 10.9 |
| CN[C@H]1CCC[C@@](F)(S[C@@H](O)c2nnsn2)N1 | 5.3 |

### C19H23NS (±4 kJ/mol)

| isomer | ΔH relative to the lowest isomer listed (kJ/mol) |
| --- | --- |
| C=Cc1ccccc1CC1(Nc2ccsc2)CCCCC1 | 80.4 |
| CC[C@H]1SCC[C@@H]1Cc1cccc(Cc2cccnc2)c1 | 0.0 |

### C7H12O4S3 (±1 kJ/mol)

| isomer | ΔH relative to the lowest isomer listed (kJ/mol) |
| --- | --- |
| C=C[C@H](S/C=C\S(C)(=O)=O)S(C)(=O)=O | 4.5 |
| C=C[C@H](S/C=C/S(C)(=O)=O)S(C)(=O)=O | 0.0 |

### C17H28N2OS2 (±1.3 kJ/mol)

| isomer | ΔH relative to the lowest isomer listed (kJ/mol) |
| --- | --- |
| CCn1cc([C@H](SC)S[C@@H]2CCCNCC2)cc1[C@H](C)C=O | 7.3 |
| CCn1cc([C@H](SC)S[C@H]2CCCNCC2)cc1[C@H](C)C=O | 0.0 |
| CCn1cc([C@H](SC)S[C@@H]2CCCNCC2)cc1[C@@H](C)C=O | 2.8 |
| CCn1cc([C@H](SC)S[C@H]2CCCNCC2)cc1[C@@H](C)C=O | 3.1 |

### C6H8F2O (±1.7 kJ/mol)

| isomer | ΔH relative to the lowest isomer listed (kJ/mol) |
| --- | --- |
| FC(F)[C@H]1O[C@@H]1C1CC1 | 149.0 |
| C=CCC(=O)CC(F)F | 16.8 |
| O/C(=C\C(F)F)C1CC1 | 82.8 |
| C=C[C@H](F)OC/C=C/F | 125.4 |
| C#CCC[C@H](O)C(F)F | 118.8 |
| CC#CCOCC(F)F | 166.1 |
| O=C[C@H]1CC[C@@H]1C(F)F | 43.5 |
| O=C[C@H](/C=C/CF)CF | 80.5 |
| C=C[C@H](O)/C=C/C(F)F | 83.3 |
| CC(=O)C/C=C/C(F)F | 8.0 |
| CC(=O)/C(C)=C/C(F)F | 0.0 |
| C#CC[C@H](O)CC(F)F | 110.5 |

### C4H8O4S (±0.8 kJ/mol)

| isomer | ΔH relative to the lowest isomer listed (kJ/mol) |
| --- | --- |
| CS(=O)(=O)/C=C/OCO | 0.0 |
| CS(=O)(=O)/C=C\OCO | 6.8 |

### C7H10O3 (±0.8 kJ/mol)

| isomer | ΔH relative to the lowest isomer listed (kJ/mol) |
| --- | --- |
| CC(=O)C(=O)/C=C/[C@H](C)O | 0.0 |
| CC(=O)C(=O)/C=C\[C@H](C)O | 3.4 |